Calculated bonds broken and formed (gas phase, 298.15 K, bond dissociation enthalpies in kJ/mol, ±1.9 kJ/mol):

CO[SiH2]OCC#N + ClCl -> CO[SiH2]OC(Cl)C#N + Cl; broken C-H in CO[SiH2]OCC#N 367.2, Cl-Cl in ClCl 242.0; formed C-Cl in CO[SiH2]OC(Cl)C#N 287.9, H-Cl in Cl 431.1; ΔH 609.2 - 719.0 = -109.8 kJ/mol

C[SiH2]OCC(C)=O + S -> CS + CC(=O)CO[SiH3]; broken C-Si in C[SiH2]OCC(C)=O 384.2, S-H in S 380.5; formed C-S in CS 311.1, Si-H in CC(=O)CO[SiH3] 385.7; ΔH 764.7 - 696.8 = 67.9 kJ/mol

FCO[SiH3] + N -> N[SiH3] + OCF; broken Si-O in FCO[SiH3] 459.2, N-H in N 448.6; formed Si-N in N[SiH3] 431.6, O-H in OCF 435.8; ΔH 907.8 - 867.4 = 40.4 kJ/mol